## Bonds broken and formed (computed, gas phase, 298.15 K, bond dissociation enthalpies in kcal/mol, from a machine-learned potential, ±0.4 kcal/mol)

COOCC=O + [H][H] (hydrogen) -> O=CCO + CO (methanol)
Broken: O-O in COOCC=O 38.9, H-H in [H][H] (hydrogen) 104.1
Formed: O-H in O=CCO 108.6, O-H in CO (methanol) 104.7
ΔH = 143.0 - 213.3 = -70.3 kcal/mol

COOCCN + Cl (hydrogen chloride) -> COOCC(N)Cl + [H][H] (hydrogen)
Broken: C-H in COOCCN 91.8, Cl-H in Cl (hydrogen chloride) 103.0
Formed: C-Cl in COOCC(N)Cl 80.2, H-H in [H][H] (hydrogen) 104.1
ΔH = 194.8 - 184.3 = 10.5 kcal/mol

COOCF + O (water) -> CO (methanol) + OOCF
Broken: C-O in COOCF 72.4, O-H in O (water) 118.6
Formed: C-O in CO (methanol) 91.8, O-H in OOCF 91.2
ΔH = 191.0 - 183.0 = 8.0 kcal/mol